Proton affinities, calculated (gas phase, 298.15 K, from a machine-learned potential, ±0.6 kcal/mol)

C=Cc1cc(C(N(C)C)n2ccc(C(=O)SC)n2)cnc1SC

ion formed	atom	proton affinity (kcal/mol)
C=Cc1cc(C(N(C)C)n2ccc(C(=O)SC)n2)c[nH+]c1SC	N	229.6
C=Cc1cc(C(n2ccc(C(=O)SC)n2)[NH+](C)C)cnc1SC	N	228.4
C=Cc1cc(C(N(C)C)n2ccc(C(=O)SC)[nH+]2)cnc1SC	N	225.9
C=Cc1cc(C(N(C)C)n2ccc(C(=[OH+])SC)n2)cnc1SC	O	214.6
C=Cc1cc(C(N(C)C)n2ccc(C(=O)SC)n2)cnc1[SH+]C	S	203.6
C=Cc1cc(C(N(C)C)n2ccc(C(=O)[SH+]C)n2)cnc1SC	S	202.4

C=Cc1cc(Cl)ncn1

ion formed	atom	proton affinity (kcal/mol)
C=Cc1cc(Cl)nc[nH+]1	N	213.0
C=Cc1cc(Cl)[nH+]cn1	N	212.7